Proton affinities of C=CN1CC(S(C)(=O)=O)CC1=O, computed (gas phase, 298.15 K, ±0.02 eV)

ion formed: atom | proton affinity (eV)
C=CN1CC(S(C)(=O)=O)CC1=[OH+]: O | 9.061
C=CN1CC(S(C)(=O)=[OH+])CC1=O: O | 8.216